**Vibrations (calculated, gas phase, harmonic)**

CC/N=C\c1cccs1, C7H9NS:

Harmonic vibrations (cm^-1): 42, 112, 134, 171, 241, 251, 336, 436, 527, 538, 588, 662, 722, 731, 777, 802, 844, 874, 895, 923, 941, 1058, 1073, 1099, 1135, 1138, 1225, 1256, 1314, 1366, 1381, 1419, 1429, 1460, 1480, 1496, 1510, 1550, 1672, 2991, 3035, 3046, 3097, 3126, 3132, 3210, 3228, 3251
Zero-point energy: 381.1 kJ/mol
Entropy at 298.15 K (vibrations below 60 cm^-1 counted as 60): 389.1 J/(mol K)
Rotational constants (GHz): 3.609, 0.833, 0.682

CN(C)c1c[nH]c2cc(C(F)(F)F)ccc12, C11H11F3N2:

Harmonic vibrations (cm^-1): 14, 55, 82, 118, 142, 195, 220, 222, 246, 262, 299, 308, 342, 378, 392, 416, 432, 472, 519, 553, 568, 598, 622, 640, 676, 708, 771, 774, 782, 804, 830, 887, 932, 953, 969, 1074, 1075, 1089, 1114, 1125, 1160, 1171, 1185, 1200, 1217, 1246, 1256, 1292, 1337, 1364, 1369, 1395, 1444, 1447, 1472, 1491, 1499, 1504, 1509, 1522, 1554, 1604, 1626, 1678, 2948, 2968, 3082, 3090, 3132, 3150, 3194, 3209, 3211, 3272, 3698
Zero-point energy: 545.2 kJ/mol
Entropy at 298.15 K (vibrations below 60 cm^-1 counted as 60): 491.4 J/(mol K)
Rotational constants (GHz): 1.421, 0.257, 0.231

CC(=O)OCNC(=O)[C@@H](N)c1ccco1, C9H12N2O4:

Harmonic vibrations (cm^-1): 18, 35, 44, 52, 60, 81, 127, 140, 178, 218, 249, 284, 300, 338, 386, 418, 478, 544, 575, 608, 616, 662, 704, 714, 735, 748, 809, 840, 855, 887, 893, 901, 917, 972, 992, 1032, 1052, 1074, 1090, 1110, 1133, 1164, 1169, 1197, 1215, 1241, 1259, 1288, 1326, 1347, 1400, 1408, 1418, 1444, 1480, 1487, 1488, 1547, 1550, 1636, 1669, 1758, 1793, 3042, 3067, 3110, 3142, 3183, 3188, 3263, 3284, 3292, 3502, 3594, 3599
Zero-point energy: 564.8 kJ/mol
Entropy at 298.15 K (vibrations below 60 cm^-1 counted as 60): 522.3 J/(mol K)
Rotational constants (GHz): 1.215, 0.279, 0.276

O=C(Cc1ccc(F)nn1)c1ccc(/C=N\O)c(F)c1, C13H9F2N3O2:

Harmonic vibrations (cm^-1): 12, 18, 36, 47, 78, 84, 121, 153, 189, 223, 262, 265, 281, 317, 363, 391, 415, 436, 454, 458, 492, 516, 538, 541, 555, 574, 612, 645, 659, 725, 730, 748, 769, 825, 852, 859, 860, 878, 914, 925, 932, 955, 964, 1000, 1003, 1052, 1063, 1117, 1132, 1148, 1194, 1214, 1237, 1250, 1296, 1304, 1311, 1324, 1335, 1367, 1380, 1408, 1460, 1483, 1487, 1531, 1608, 1609, 1635, 1662, 1685, 1734, 3082, 3147, 3201, 3202, 3210, 3220, 3228, 3275, 3835
Zero-point energy: 538.9 kJ/mol
Entropy at 298.15 K (vibrations below 60 cm^-1 counted as 60): 553.2 J/(mol K)
Rotational constants (GHz): 0.530, 0.174, 0.145

C#C[C@@](O)(CC1CC1)OC, C8H12O2:

Harmonic vibrations (cm^-1): 70, 92, 109, 115, 156, 196, 208, 291, 313, 338, 416, 416, 470, 496, 575, 653, 662, 666, 761, 791, 820, 842, 888, 946, 979, 1024, 1055, 1072, 1085, 1110, 1152, 1184, 1188, 1202, 1210, 1225, 1235, 1291, 1319, 1402, 1439, 1472, 1474, 1479, 1499, 1518, 1524, 2177, 3037, 3056, 3109, 3112, 3139, 3149, 3154, 3185, 3228, 3243, 3464, 3788
Zero-point energy: 486.1 kJ/mol
Entropy at 298.15 K (vibrations below 60 cm^-1 counted as 60): 428.4 J/(mol K)
Rotational constants (GHz): 2.321, 0.852, 0.754

c1ccc(CN[C@@H]2CCCCO2)cc1, C12H17NO:

Harmonic vibrations (cm^-1): 22, 32, 63, 102, 141, 209, 233, 253, 301, 348, 404, 412, 456, 462, 496, 531, 564, 628, 639, 709, 748, 775, 818, 834, 862, 865, 884, 916, 930, 954, 986, 990, 1005, 1014, 1019, 1049, 1056, 1088, 1097, 1103, 1122, 1170, 1172, 1195, 1196, 1214, 1237, 1238, 1263, 1290, 1305, 1328, 1339, 1354, 1366, 1377, 1387, 1390, 1412, 1427, 1479, 1487, 1487, 1499, 1506, 1516, 1518, 1534, 1634, 1655, 2965, 2974, 3017, 3024, 3033, 3039, 3055, 3084, 3091, 3101, 3105, 3172, 3180, 3189, 3197, 3206, 3514
Zero-point energy: 718.0 kJ/mol
Entropy at 298.15 K (vibrations below 60 cm^-1 counted as 60): 463.8 J/(mol K)
Rotational constants (GHz): 2.293, 0.268, 0.248